## Conformers (calculated, isolated molecules, atoms numbered as in the SMILES, hydrogens last, ±0.4 kJ/mol)

### CCO[C@@]1(C)CN[C@H](CBr)[C@H]1[N+](=O)[O-]

conformer  shape                                                                          ΔE (kJ/mol)
1          C1-C2-O3-C4 164°; C2-O3-C4-C5 48°; N7-C8-C9-Br10 176°; C8-C11-N12-O13 36°      0.00
2          C1-C2-O3-C4 -168°; C2-O3-C4-C5 -50°; N7-C8-C9-Br10 -61°; C8-C11-N12-O13 -174°  1.39
3          C1-C2-O3-C4 164°; C2-O3-C4-C5 46°; N7-C8-C9-Br10 65°; C8-C11-N12-O13 39°       3.73
4          C1-C2-O3-C4 167°; C2-O3-C4-C5 36°; N7-C8-C9-Br10 -61°; C8-C11-N12-O13 -161°    4.03

### CCO[C@@]1(C)COCC[C@H](N(C)C)C[C@@H]1C(F)(F)F

conformer  shape                                                                            ΔE (kJ/mol)
1          C1-C2-O3-C4 -176°; C2-O3-C4-C5 -171°; C9-C10-N11-C12 -56°; C14-C15-C16-F17 -58°  0.00
2          C1-C2-O3-C4 -171°; C2-O3-C4-C5 -44°; C9-C10-N11-C12 165°; C14-C15-C16-F17 -52°   0.43
3          C1-C2-O3-C4 -176°; C2-O3-C4-C5 -170°; C9-C10-N11-C12 -66°; C14-C15-C16-F17 52°   1.62
4          C1-C2-O3-C4 171°; C2-O3-C4-C5 -60°; C9-C10-N11-C12 -56°; C14-C15-C16-F17 -174°   3.73
5          C1-C2-O3-C4 -174°; C2-O3-C4-C5 -33°; C9-C10-N11-C12 -179°; C14-C15-C16-F17 63°   6.41

### CCO[C@@]1(C)Cc2c([nH]c(O)c2S[C@@H](NC=O)OC/C=N/O)N1

conformer  shape                                                                                                                                  ΔE (kJ/mol)
1          C1-C2-O3-C4 167°; C2-O3-C4-C5 49°; N9-C10-O11-H35 -153°; C10-C12-S13-C14 -72°; C12-S13-C14-N15 -49°; hydrogen bond O11-H···O18 1.89 Å  0.00
2          C1-C2-O3-C4 -113°; C2-O3-C4-C5 63°; N9-C10-O11-H35 -179°; C10-C12-S13-C14 105°; C12-S13-C14-N15 -54°                                   9.95
3          C1-C2-O3-C4 168°; C2-O3-C4-C5 49°; N9-C10-O11-H35 152°; C10-C12-S13-C14 76°; C12-S13-C14-N15 -174°; hydrogen bond O11-H···O18 2.03 Å   10.74
4          C1-C2-O3-C4 -111°; C2-O3-C4-C5 57°; N9-C10-O11-H35 -177°; C10-C12-S13-C14 105°; C12-S13-C14-N15 -50°                                   21.40
5          C1-C2-O3-C4 179°; C2-O3-C4-C5 -177°; N9-C10-O11-H35 -172°; C10-C12-S13-C14 93°; C12-S13-C14-N15 56°                                    23.85

### CCO[C@@]1(C)Cc2c([nH]c(O)c2S[C@@H](NC=O)OC/C=N\O)N1

conformer  shape                                                                                                                                   ΔE (kJ/mol)
1          C1-C2-O3-C4 169°; C2-O3-C4-C5 49°; N9-C10-O11-H35 177°; C10-C12-S13-C14 96°; C12-S13-C14-N15 -165°                                      0.00
2          C1-C2-O3-C4 -107°; C2-O3-C4-C5 55°; N9-C10-O11-H35 -159°; C10-C12-S13-C14 -78°; C12-S13-C14-N15 142°; hydrogen bond O11-H···O17 1.86 Å  0.69
3          C1-C2-O3-C4 69°; C2-O3-C4-C5 36°; N9-C10-O11-H35 -147°; C10-C12-S13-C14 -67°; C12-S13-C14-N15 -46°; hydrogen bond O11-H···O18 1.86 Å    2.83
4          C1-C2-O3-C4 65°; C2-O3-C4-C5 155°; N9-C10-O11-H35 -150°; C10-C12-S13-C14 -64°; C12-S13-C14-N15 -45°; hydrogen bond O11-H···O18 1.88 Å   5.26
5          C1-C2-O3-C4 180°; C2-O3-C4-C5 -177°; N9-C10-O11-H35 149°; C10-C12-S13-C14 73°; C12-S13-C14-N15 168°; hydrogen bond O11-H···O18 2.03 Å   12.51

### CCO[C@@]1(C)Cc2c([nH]c(O)c2S[C@H](NC=O)OC/C=N\O)N1

conformer  shape                                                                                                                                     ΔE (kJ/mol)
1          C1-C2-O3-C4 -107°; C2-O3-C4-C5 55°; N9-C10-O11-H35 158°; C10-C12-S13-C14 81°; C12-S13-C14-N15 -136°; hydrogen bond O11-H···O17 1.78 Å     0.00
2          C1-C2-O3-C4 -180°; C2-O3-C4-C5 174°; N9-C10-O11-H35 -98°; C10-C12-S13-C14 -48°; C12-S13-C14-N15 -58°; hydrogen bond O11-H···O17 1.80 Å    10.34
3          C1-C2-O3-C4 177°; C2-O3-C4-C5 -179°; N9-C10-O11-H35 -143°; C10-C12-S13-C14 -79°; C12-S13-C14-N15 -180°; hydrogen bond O11-H···O18 1.97 Å  15.73
4          C1-C2-O3-C4 170°; C2-O3-C4-C5 49°; N9-C10-O11-H35 -172°; C10-C12-S13-C14 98°; C12-S13-C14-N15 -47°                                        15.95
5          C1-C2-O3-C4 118°; C2-O3-C4-C5 -62°; N9-C10-O11-H35 -176°; C10-C12-S13-C14 110°; C12-S13-C14-N15 -60°                                      24.98

### CCO[C@@]1(C)OCCC[C@@H]1OC/C=C\F

conformer  shape                                                                                                                                                               ΔE (kJ/mol)
1          C1-C2-O3-C4 -169°; C2-O3-C4-C5 -56°; C9-C10-O11-C12 146°; C10-O11-C12-C13 -73°; O11-C12-C13-C14 125°; O3 on C4 equatorial; C5 on C4 axial; O11 on C10 equatorial    0.00
2          C1-C2-O3-C4 111°; C2-O3-C4-C5 -166°; C9-C10-O11-C12 145°; C10-O11-C12-C13 -74°; O11-C12-C13-C14 125°; O3 on C4 equatorial; C5 on C4 axial; O11 on C10 equatorial    3.17
3          C1-C2-O3-C4 -170°; C2-O3-C4-C5 -164°; C9-C10-O11-C12 161°; C10-O11-C12-C13 -162°; O11-C12-C13-C14 132°; O3 on C4 equatorial; C5 on C4 axial; O11 on C10 equatorial  4.35
4          C1-C2-O3-C4 -167°; C2-O3-C4-C5 -53°; C9-C10-O11-C12 85°; C10-O11-C12-C13 72°; O11-C12-C13-C14 -120°                                                                 4.88
5          C1-C2-O3-C4 -166°; C2-O3-C4-C5 -52°; C9-C10-O11-C12 84°; C10-O11-C12-C13 178°; O11-C12-C13-C14 131°                                                                 7.72